Calculated conformers (gas phase, atoms numbered as in the SMILES, hydrogens last, ±0.004 eV)

**[SiH3][C@@H]1CC[C@H]([C@@H]2CO2)C1**

conformer: shape, ΔE (eV)
1: C4-C5-C6-C7 149°, 0.000
2: C4-C5-C6-C7 150°, 0.001
3: C4-C5-C6-C7 146°, 0.002
4: C4-C5-C6-C7 21°, 0.004
5: C4-C5-C6-C7 146°, 0.005

**[SiH3][C@@H]1CC[C@H]([C@H]2CO2)C1**

1: C4-C5-C6-C7 96°, 0.000
2: C4-C5-C6-C7 -142°, 0.004
3: C4-C5-C6-C7 -140°, 0.007
4: C4-C5-C6-C7 101°, 0.012
5: C4-C5-C6-C7 -26°, 0.013

**[SiH3][C@@H]1CC[C@@H](S)C1**

1: C4-C5-S6-H17 172°, 0.000
2: C4-C5-S6-H17 -59°, 0.004
3: C4-C5-S6-H17 54°, 0.013
4: C4-C5-S6-H17 -64°, 0.016
5: C4-C5-S6-H17 62°, 0.016

**[SiH3][C@@H]1CC[C@H](S)C1**

1: C4-C5-S6-H17 -180°, 0.000
2: C4-C5-S6-H17 64°, 0.009
3: C4-C5-S6-H17 63°, 0.010
4: C4-C5-S6-H17 -70°, 0.027
5: C4-C5-S6-H17 -171°, 0.032

**[SiH3][C@@H]1CC[C@@H](c2cccs2)C1**

1: C4-C5-C6-C7 12°, 0.000
2: C4-C5-C6-C7 -117°, 0.006
3: C4-C5-C6-C7 115°, 0.014
4: C4-C5-C6-C7 -147°, 0.023
5: C4-C5-C6-C7 60°, 0.039

**[SiH3][C@@H]1CC[C@H](c2cccs2)C1**

1: C4-C5-C6-C7 123°, 0.000
2: C4-C5-C6-C7 126°, 0.017
3: C4-C5-C6-C7 -74°, 0.028
4: C4-C5-C6-C7 -53°, 0.048